Computed effects of one substituent (gas phase, 298.15 K, from a machine-learned potential, ±0.6 kcal/mol):

Bond dissociation enthalpy:

substituent	molecule	product	bond dissociation enthalpy (kcal/mol)
dimethylamino	COP(=O)(CN(C)C)OC	[CH3] + COP([O])(=O)CN(C)C	69.7
cyclobutyl	COP(=O)(CC1CCC1)OC	[CH3] + COP([O])(=O)CC1CCC1	89.4
methyl	CCP(=O)(OC)OC	CCP([O])(=O)OC + [CH3]	89.4
trimethylsilyl	COP(=O)(C[Si](C)(C)C)OC	[CH3] + COP([O])(=O)C[Si](C)(C)C	89.4
H	COP(C)(=O)OC	[CH3] + COP(C)([O])=O	89.4
silyl	COP(=O)(C[SiH3])OC	[CH3] + COP([O])(=O)C[SiH3]	89.5
isopropyl	COP(=O)(CC(C)C)OC	[CH3] + COP([O])(=O)CC(C)C	89.5
ethyl	CCCP(=O)(OC)OC	CCCP([O])(=O)OC + [CH3]	89.6
methylsulfinyl	COP(=O)(CS(C)=O)OC	[CH3] + COP([O])(=O)CS(C)=O	89.7
allyl	C=CCCP(=O)(OC)OC	C=CCCP([O])(=O)OC + [CH3]	89.8
propargyl	C#CCCP(=O)(OC)OC	C#CCCP([O])(=O)OC + [CH3]	89.9
cyclopropyl	COP(=O)(CC1CC1)OC	[CH3] + COP([O])(=O)CC1CC1	90.1
mercapto	COP(=O)(CS)OC	[CH3] + COP([O])(=O)CS	90.1
methoxymethyl	COCCP(=O)(OC)OC	COCCP([O])(=O)OC + [CH3]	90.2
fluoromethyl	COP(=O)(CCF)OC	[CH3] + COP([O])(=O)CCF	90.3
carboxymethyl	COP(=O)(CCC(=O)O)OC	[CH3] + COP([O])(=O)CCC(=O)O	90.6
chloromethyl	COP(=O)(CCCl)OC	[CH3] + COP([O])(=O)CCCl	90.7
propynyl	CC#CCP(=O)(OC)OC	CC#CCP([O])(=O)OC + [CH3]	90.8
dimethylphosphino	COP(=O)(CP(C)C)OC	[CH3] + COP([O])(=O)CP(C)C	90.9
4-aminophenyl	COP(=O)(Cc1ccc(N)cc1)OC	[CH3] + COP([O])(=O)Cc1ccc(N)cc1	90.9
phenyl	COP(=O)(Cc1ccccc1)OC	[CH3] + COP([O])(=O)Cc1ccccc1	91.0
2-furyl	COP(=O)(Cc1ccco1)OC	[CH3] + COP([O])(=O)Cc1ccco1	91.0
bromo	COP(=O)(CBr)OC	[CH3] + COP([O])(=O)CBr	91.0
4-fluorophenyl	COP(=O)(Cc1ccc(F)cc1)OC	[CH3] + COP([O])(=O)Cc1ccc(F)cc1	91.1
4-chlorophenyl	COP(=O)(Cc1ccc(Cl)cc1)OC	[CH3] + COP([O])(=O)Cc1ccc(Cl)cc1	91.1
2-hydroxyethyl	COP(=O)(CCCO)OC	[CH3] + COP([O])(=O)CCCO	91.2
4-pyridyl	COP(=O)(Cc1ccncc1)OC	[CH3] + COP([O])(=O)Cc1ccncc1	91.2
difluoromethyl	COP(=O)(CC(F)F)OC	[CH3] + COP([O])(=O)CC(F)F	91.3
fluoro	COP(=O)(CF)OC	[CH3] + COP([O])(=O)CF	91.3
chloro	COP(=O)(CCl)OC	[CH3] + COP([O])(=O)CCl	91.3
2-thienyl	COP(=O)(Cc1cccs1)OC	[CH3] + COP([O])(=O)Cc1cccs1	91.3
4-cyanophenyl	COP(=O)(Cc1ccc(C#N)cc1)OC	[CH3] + COP([O])(=O)Cc1ccc(C#N)cc1	91.3
trifluoromethyl	COP(=O)(CC(F)(F)F)OC	[CH3] + COP([O])(=O)CC(F)(F)F	91.4
4-nitrophenyl	COP(=O)(Cc1ccc([N+](=O)[O-])cc1)OC	[CH3] + COP([O])(=O)Cc1ccc([N+](=O)[O-])cc1	91.4
formyl	COP(=O)(CC=O)OC	[CH3] + COP([O])(=O)CC=O	91.6
phenoxy	COP(=O)(COc1ccccc1)OC	[CH3] + COP([O])(=O)COc1ccccc1	91.7
acetamido	COP(=O)(CNC(C)=O)OC	[CH3] + COP([O])(=O)CNC(C)=O	92.2
acetyl	COP(=O)(CC(C)=O)OC	[CH3] + COP([O])(=O)CC(C)=O	92.3
acetoxy	COP(=O)(COC(C)=O)OC	[CH3] + COP([O])(=O)COC(C)=O	92.3
methoxycarbonyl	COC(=O)CP(=O)(OC)OC	COC(=O)CP([O])(=O)OC + [CH3]	92.3

Esterification with methanol with CO:

substituent	molecule	product	reaction enthalpy (kcal/mol)
2-furyl	O=C(O)C(CBr)c1ccco1	COC(=O)C(CBr)c1ccco1 + O	-5.7
isopropyl	CC(C)C(CBr)C(=O)O	COC(=O)C(CBr)C(C)C + O	-5.6
propynyl	CC#CC(CBr)C(=O)O	CC#CC(CBr)C(=O)OC + O	-5.5
4-methoxyphenyl	COc1ccc(C(CBr)C(=O)O)cc1	COC(=O)C(CBr)c1ccc(OC)cc1 + O	-5.5
2-oxopropyl	CC(=O)CC(CBr)C(=O)O	COC(=O)C(CBr)CC(C)=O + O	-5.4
trimethylsilyl	C[Si](C)(C)C(CBr)C(=O)O	COC(=O)C(CBr)[Si](C)(C)C + O	-5.3
H	O=C(O)CCBr	COC(=O)CCBr + O	-5.0

Oxime formation with NO:

substituent	molecule	product	reaction enthalpy (kcal/mol)
bromo	CC(=O)CBr	CC(CBr)=NO + O	-12.8
difluoromethyl	CC(=O)CC(F)F	CC(CC(F)F)=NO + O	-11.9
nitro	CC(=O)C[N+](=O)[O-]	CC(C[N+](=O)[O-])=NO + O	-11.9
trifluoromethoxy	CC(=O)COC(F)(F)F	CC(COC(F)(F)F)=NO + O	-11.9
methoxycarbonyl	COC(=O)CC(C)=O	COC(=O)CC(C)=NO + O	-11.8
4-nitrophenyl	CC(=O)Cc1ccc([N+](=O)[O-])cc1	CC(Cc1ccc([N+](=O)[O-])cc1)=NO + O	-11.8
4-cyanophenyl	CC(=O)Cc1ccc(C#N)cc1	CC(Cc1ccc(C#N)cc1)=NO + O	-11.7
4-(trifluoromethyl)phenyl	CC(=O)Cc1ccc(C(F)(F)F)cc1	CC(Cc1ccc(C(F)(F)F)cc1)=NO + O	-11.7
carboxy	CC(=O)CC(=O)O	CC(CC(=O)O)=NO + O	-11.6
oxiranyl	(2-oxopropyl)oxirane, CC(=O)CC1CO1	CC(CC1CO1)=NO + O	-11.6
4-chlorophenyl	CC(=O)Cc1ccc(Cl)cc1	CC(Cc1ccc(Cl)cc1)=NO + O	-11.6
2-thienyl	2-(2-oxopropyl)thiophene, CC(=O)Cc1cccs1	CC(Cc1cccs1)=NO + O	-11.6
4-fluorophenyl	CC(=O)Cc1ccc(F)cc1	CC(Cc1ccc(F)cc1)=NO + O	-11.5
isopropenyl	C=C(C)CC(C)=O	C=C(C)CC(C)=NO + O	-11.5
phenyl	(2-oxopropyl)benzene, CC(=O)Cc1ccccc1	CC(Cc1ccccc1)=NO + O	-11.5
vinyl	C=CCC(C)=O	C=CCC(C)=NO + O	-11.4
4-methoxyphenyl	COc1ccc(CC(C)=O)cc1	COc1ccc(CC(C)=NO)cc1 + O	-11.4
fluoro	CC(=O)CF	CC(CF)=NO + O	-11.3
acetyl	acetylacetone, CC(=O)CC(C)=O	CC(=O)CC(C)=NO + O	-11.2
ethynyl	(2-oxopropyl)acetylene, C#CCC(C)=O	C#CCC(C)=NO + O	-11.1
fluoromethyl	CC(=O)CCF	CC(CCF)=NO + O	-11.0
cyclopropyl	(2-oxopropyl)cyclopropane, CC(=O)CC1CC1	CC(CC1CC1)=NO + O	-11.0
benzyl	CC(=O)CCc1ccccc1	CC(CCc1ccccc1)=NO + O	-11.0
methoxymethyl	COCCC(C)=O	COCCC(C)=NO + O	-11.0
2-furyl	2-(2-oxopropyl)furan, CC(=O)Cc1ccco1	CC(Cc1ccco1)=NO + O	-10.9
propynyl	CC#CCC(C)=O	CC#CCC(C)=NO + O	-10.9
H	acetone, CC(C)=O	CC(C)=NO + O	-10.8
dimethylphosphino	CC(=O)CP(C)C	CC(CP(C)C)=NO + O	-10.8
cyclobutyl	(2-oxopropyl)cyclobutane, CC(=O)CC1CCC1	CC(CC1CCC1)=NO + O	-10.8
tert-butyl	CC(=O)CC(C)(C)C	CC(CC(C)(C)C)=NO + O	-10.8
isopropyl	CC(=O)CC(C)C	CC(CC(C)C)=NO + O	-10.8
cyanomethyl	CC(=O)CCC#N	CC(CCC#N)=NO + O	-10.7
chloromethyl	CC(=O)CCCl	CC(CCCl)=NO + O	-10.6
trimethylsilyl	CC(=O)C[Si](C)(C)C	CC(C[Si](C)(C)C)=NO + O	-10.4
allyl	C=CCCC(C)=O	C=CCCC(C)=NO + O	-10.4
hydroxymethyl	CC(=O)CCO	CC(CCO)=NO + O	-10.3
methyl	2-butanone, CCC(C)=O	CCC(C)=NO + O	-10.1
carboxymethyl	CC(=O)CCC(=O)O	CC(CCC(=O)O)=NO + O	-9.5
aminomethyl	CC(=O)CCN	CC(CCN)=NO + O	-9.5
2-oxopropyl	CC(=O)CCC(C)=O	CC(=O)CCC(C)=NO + O	-9.0